Proton affinities, calculated (gas phase, 298.15 K, machine-learned potential, ±1.9 kJ/mol)

CC(C)CCC(C)S:

| ion formed | atom | proton affinity (kJ/mol) |
| --- | --- | --- |
| CC(C)CCC(C)[SH2+] | S | 819 |

C=CC=NC[N+](=O)[O-]:

| ion formed | atom | proton affinity (kJ/mol) |
| --- | --- | --- |
| C=CC=[NH+]C[N+](=O)[O-] | N | 883 |

OCc1ccncc1:

| ion formed | atom | proton affinity (kJ/mol) |
| --- | --- | --- |
| OCc1cc[nH+]cc1 | N | 950 |
| [OH2+]Cc1ccncc1 | O | 765 |

CNc1ncnc(S)n1:

| ion formed | atom | proton affinity (kJ/mol) |
| --- | --- | --- |
| CNc1nc[nH+]c(S)n1 | N | 928 |
| CNc1nc(S)nc[nH+]1 | N | 909 |
| CNc1ncnc(S)[nH+]1 | N | 898 |
| C[NH2+]c1ncnc(S)n1 | N | 843 |
| CNc1ncnc([SH2+])n1 | S | 770 |